Conformers, calculated (isolated molecules, atoms numbered as in the SMILES, hydrogens last, ±0.1 kcal/mol):

**COCCC(=O)OCc1ccc(N)cc1**

conformer: shape | ΔE (kcal/mol)
1: C1-O2-C3-C4 174°; O2-C3-C4-C5 -68°; C3-C4-C5-O6 -42°; C4-C5-O7-C8 177°; C5-O7-C8-C9 -87° | 0.00
2: C1-O2-C3-C4 -179°; O2-C3-C4-C5 178°; C3-C4-C5-O6 4°; C4-C5-O7-C8 177°; C5-O7-C8-C9 -84° | 0.17
3: C1-O2-C3-C4 71°; O2-C3-C4-C5 -81°; C3-C4-C5-O6 -47°; C4-C5-O7-C8 -175°; C5-O7-C8-C9 82° | 0.21
4: C1-O2-C3-C4 -173°; O2-C3-C4-C5 69°; C3-C4-C5-O6 38°; C4-C5-O7-C8 -179°; C5-O7-C8-C9 -178° | 0.68
5: C1-O2-C3-C4 180°; O2-C3-C4-C5 179°; C3-C4-C5-O6 80°; C4-C5-O7-C8 172°; C5-O7-C8-C9 -83° | 0.82

**C1C[C@@H]2C[C@@H]3NCO[C@@H]3[C@H]2N1**

1: differs in other angles | 0.00
2: differs in other angles | 1.49
3: differs in other angles | 4.22
4: differs in other angles | 5.99

**C1C[C@@H]2C[C@@H]3NCO[C@H]3[C@@H]2N1**

1: differs in other angles | 0.00
2: differs in other angles | 0.07
3: differs in other angles | 1.10

**C1C[C@@H]2C[C@@H]3NCO[C@H]3[C@H]2N1**

1: differs in other angles | 0.00
2: differs in other angles | 1.44

**CN(c1nc(C(N)=O)ns1)[C@@H]1CC[C@@H]2[C@H](CNCC[C@@H]2Cl)C1**

1: C1-N2-C3-N4 -7°; N4-C5-C6-N7 -178°; C5-C6-N7-H26 -180°; C1-N2-C11-C12 47°; N2 on C11 equatorial; C20 on C14 equatorial; C16 on C15 equatorial | 0.00
2: C1-N2-C3-N4 168°; N4-C5-C6-N7 175°; C5-C6-N7-H26 175°; C1-N2-C11-C12 58°; N2 on C11 equatorial; C20 on C14 equatorial; C16 on C15 equatorial | 0.08
3: C1-N2-C3-N4 -172°; N4-C5-C6-N7 -179°; C5-C6-N7-H26 -178°; C1-N2-C11-C12 -132°; N2 on C11 equatorial; C20 on C14 equatorial; C16 on C15 equatorial | 0.36
4: C1-N2-C3-N4 -173°; N4-C5-C6-N7 177°; C5-C6-N7-H26 3°; C1-N2-C11-C12 59°; N2 on C11 equatorial; C20 on C14 equatorial; C16 on C15 equatorial | 0.59
5: C1-N2-C3-N4 9°; N4-C5-C6-N7 -1°; C5-C6-N7-H26 0°; C1-N2-C11-C12 61°; N2 on C11 equatorial; C20 on C14 equatorial; C16 on C15 equatorial | 0.99

**C[C@@H](CCC(N)=O)P(C)(C)=O**

1: C1-C2-C3-C4 -175°; C2-C3-C4-C5 60°; C3-C4-C5-N6 -107°; C4-C5-N6-H20 173°; C1-C2-P8-C9 44°; hydrogen bond N6-H···O11 1.95 Å | 0.00
2: C1-C2-C3-C4 76°; C2-C3-C4-C5 -65°; C3-C4-C5-N6 114°; C4-C5-N6-H20 -173°; C1-C2-P8-C9 176°; hydrogen bond N6-H···O11 1.98 Å | 1.24
3: C1-C2-C3-C4 58°; C2-C3-C4-C5 126°; C3-C4-C5-N6 -87°; C4-C5-N6-H20 180°; C1-C2-P8-C9 168°; hydrogen bond N6-H···O11 1.95 Å | 2.93
4: C1-C2-C3-C4 63°; C2-C3-C4-C5 145°; C3-C4-C5-N6 -72°; C4-C5-N6-H20 173°; C1-C2-P8-C9 -21°; hydrogen bond N6-H···O11 1.98 Å | 3.71
5: C1-C2-C3-C4 45°; C2-C3-C4-C5 67°; C3-C4-C5-N6 43°; C4-C5-N6-H20 -34°; C1-C2-P8-C9 -31°; hydrogen bond N6-H···O11 2.04 Å | 4.36